Electron affinities of radicals (computed, gas phase, 298.15 K, ±0.4 kcal/mol)

radical: anion; electron affinity (kcal/mol)
CCC(O)C[NH]: CCC(O)C[NH-]; 30.5
CCC([O])CC(C)(C)C: CCC([O-])CC(C)(C)C; 49.2
CCC([O])CN: CCC([O-])CN; 50.7
CCC([O])CCN: CCC([O-])CCN; 50.9
CC([O])c1ccccc1: CC([O-])c1ccccc1; 51.5
CCC(O)[CH]C=O: CCC(O)[CH-]C=O; 52.5
CCC([O])CF: CCC([O-])CF; 53.3
CCC(O)C[O]: CCC(O)C[O-]; 55.3
CCC([O])CC(F)(F)F: CCC([O-])CC(F)(F)F; 55.9
CCC([O])CC=O: CCC([O-])CC=O; 56.1
CCC([O])CO: CCC([O-])CO; 57.6